Computed forces (±9 kJ/mol/nm), one bond to hydrogen stretched or pressed. Atoms in the order of the SMILES, hydrogens last

| molecule | bond | relaxed length (nm) | length (nm) | force on H, away from its neighbour (kJ/mol/nm) | energy above the relaxed shape (kJ/mol) |
| --- | --- | --- | --- | --- | --- |
| CCCSSCNC(C)=O | C3–H16 | 0.1090 | 0.1003 | 3532 | 14.1 |
| FCc1ccc(-c2ccco2)cc1 | C10–H20 | 0.1075 | 0.0945 | 6688 | 37.9 |